Calculated electron affinities of radicals (isolated molecules, 298.15 K, from a machine-learned potential, ±1.9 kJ/mol)

| radical | anion | electron affinity (kJ/mol) |
| --- | --- | --- |
| [CH2]C(=O)NNC(N)=S | [CH2-]C(=O)NNC(N)=S | 239.7 |
| CC#CNC(=S)N[S] | CC#CNC(=S)N[S-] | 260.8 |
| CC(=O)N[N]C(N)=S | CC(=O)N[N-]C(N)=S | 269.0 |
| CC#CNC(=S)[N]S | CC#CNC(=S)[N-]S | 272.3 |
| CC#C[N]C(N)=S | CC#C[N-]C(N)=S | 273.5 |
| CC(=O)[N]NC(N)=S | CC(=O)[N-]NC(N)=S | 273.6 |
| CC#CNC([NH])=S | CC#CNC([NH-])=S | 287.9 |
| CC#C[N]C(=S)NS | CC#C[N-]C(=S)NS | 295.3 |
| CC(=O)NNC([NH])=S | CC(=O)NNC([NH-])=S | 320.2 |